Electron affinities of radicals, computed (gas phase, 298.15 K, ±0.5 kcal/mol)

radical                        anion                           electron affinity (kcal/mol)
CC(=O)N[CH]C(=O)N(C)CCO        CC(=O)N[CH-]C(=O)N(C)CCO        39.5
[CH2]C(=O)NCC(=O)N(C)CCO       [CH2-]C(=O)NCC(=O)N(C)CCO       47.4
CS[C]1CC([N+](=O)[O-])CCC1=O   CS[C-]1CC([N+](=O)[O-])CCC1=O   51.4
CSC1CC([N+](=O)[O-])C[CH]C1=O  CSC1CC([N+](=O)[O-])C[CH-]C1=O  57.3
CC(=O)NCC(=O)N(C)CC[O]         CC(=O)NCC(=O)N(C)CC[O-]         61.5
CC(=O)[N]CC(=O)N(C)CCO         CC(=O)[N-]CC(=O)N(C)CCO         73.3